Enthalpies of isomers (computed, gas phase, 298.15 K)

C13H15NO2 (±1.1 kJ/mol):

| isomer | ΔH relative to the lowest isomer listed (kJ/mol) |
| --- | --- |
| Nc1ccc([C@H](O)/C=C/C(=O)C2CC2)cc1 | 0.0 |
| Nc1ccc([C@H](O)/C=C\C(=O)C2CC2)cc1 | 3.0 |

C14H20BrN5O3 (±1.4 kJ/mol):

| isomer | ΔH relative to the lowest isomer listed (kJ/mol) |
| --- | --- |
| CC[C@H](N)Cc1nnc(O[C@@](C#N)(COC)NC(C)=O)cc1Br | 0.0 |
| CC[C@H](N)Cc1nnc(O[C@](C#N)(COC)NC(C)=O)cc1Br | 5.7 |

C15H28N2O3S3 (±1.4 kJ/mol):

| isomer | ΔH relative to the lowest isomer listed (kJ/mol) |
| --- | --- |
| CS(=O)(=O)[C@H]1CC[C@H](O[C@H]2SC[C@@H](S)[C@@H]3CCCC[C@@]23NN)C1 | 0.0 |
| CS(=O)(=O)[C@H]1CC[C@H](O[C@H]2SC[C@@H](S)[C@H]3CCCC[C@]23NN)C1 | 23.6 |
| CS(=O)(=O)[C@H]1CC[C@H](O[C@H]2SC[C@H](S)[C@H]3CCCC[C@@]23NN)C1 | 25.5 |
| CS(=O)(=O)[C@H]1CC[C@H](O[C@H]2SC[C@H](S)[C@H]3CCCC[C@]23NN)C1 | 26.8 |

C16H20N2O3S (±1.3 kJ/mol):

| isomer | ΔH relative to the lowest isomer listed (kJ/mol) |
| --- | --- |
| CCc1ccc(S(=O)(=O)[C@H]2CN[C@H]3C[C@@]23CN)c2ccoc12 | 0.0 |
| CCc1ccc(S(=O)(=O)[C@H]2CN[C@@H]3C[C@@]32CN)c2ccoc12 | 4.4 |

C5H10N2O (±0.8 kJ/mol):

| isomer | ΔH relative to the lowest isomer listed (kJ/mol) |
| --- | --- |
| N/C=C\[C@H](C=O)CN | 0.0 |
| N/C=C/[C@H](C=O)CN | 8.6 |

C10H8N2S (±1 kJ/mol):

| isomer | ΔH relative to the lowest isomer listed (kJ/mol) |
| --- | --- |
| C(=C\c1ncsn1)/c1ccccc1 | 0.0 |
| C(=C/c1ncsn1)/c1ccccc1 | 23.8 |

C9H14O2S (±0.9 kJ/mol):

| isomer | ΔH relative to the lowest isomer listed (kJ/mol) |
| --- | --- |
| C1CS[C@H]2O[C@H]3OCC[C@H]3[C@@H]2C1 | 0.0 |
| C1CS[C@H]2O[C@H]3OCC[C@H]3[C@H]2C1 | 13.7 |
| C1CS[C@H]2O[C@@H]3OCC[C@H]3[C@H]2C1 | 75.6 |
| C1CS[C@H]2O[C@H]3OCC[C@@H]3[C@H]2C1 | 82.2 |

C8H12F3N (±2 kJ/mol):

| isomer | ΔH relative to the lowest isomer listed (kJ/mol) |
| --- | --- |
| FC(F)(F)N1C[C@H]2CCCC[C@H]21 | 0.0 |
| FC(F)(F)[C@]12CCNC[C@H]1CC2 | 11.5 |
| FC(F)(F)N1CC[C@H](C2CC2)C1 | 40.1 |